Isomers (computed, isolated molecules, 298.15 K, machine-learned potential, ±0.9 kJ/mol)

C5H6N2O4S:

isomer: enthalpy above the lowest of these (kJ/mol)
- C=C[C@H](S/C=C/[N+](=O)[O-])[N+](=O)[O-]: 9
- C=C[C@H](S/C=C\[N+](=O)[O-])[N+](=O)[O-]: 0

C8H14N2O3Si:

- C[Si](C)(C)[C@H]1CO[C@@H](C#N)[C@H]1[N+](=O)[O-]: 10
- C[Si](C)(C)[C@H]1CO[C@H](C#N)[C@@H]1[N+](=O)[O-]: 10
- C[Si](C)(C)[C@H]1CO[C@@H](C#N)[C@@H]1[N+](=O)[O-]: 1
- C[Si](C)(C)[C@H]1CO[C@H](C#N)[C@H]1[N+](=O)[O-]: 0

C9H14O3:

- CO[C@H]1COC(=O)[C@H]1C1CCC1: 1
- CO[C@H]1COC(=O)[C@@H]1C1CCC1: 0